Relaxed molecules, calculated positions (Å). Atoms in no particular order

7
CH3ClO2
H -1.10 -0.79 -0.12
C -0.58 -0.01 0.43
O 0.02 0.90 -0.42
Cl 0.61 -0.83 1.49
H 1.57 0.03 -1.02
O 0.71 0.14 -1.43
H -1.24 0.57 1.07

Bonds of each atom but hydrogen, with their lengths:
C2: H1 1.09, O3 1.38, Cl4 1.79, H7 1.09
O3: C2 1.38, O6 1.44
Cl4: C2 1.79
O6: O3 1.44, H5 0.96

SMILES: OOCCl

Atoms in the order of the SMILES: O6, O3, C2, Cl4

---

27
C10H13NO2S
C -2.00 0.70 -0.51
C 2.17 0.03 2.03
H 1.22 0.16 -1.77
C -1.26 -0.58 -3.89
O 0.75 1.03 -4.15
H -0.45 -1.27 3.73
H 1.55 -1.02 5.07
H -2.10 -0.78 -3.23
H -0.56 -1.42 -3.89
H -2.54 -0.23 -0.30
C 1.47 -0.57 3.09
H 2.98 -0.43 4.45
N 2.13 -0.94 4.25
H 3.23 0.25 2.14
H -1.60 -0.37 -4.90
O -1.39 1.92 -3.26
H -2.39 1.14 -1.42
C -0.53 -0.49 1.74
C 1.53 0.35 0.85
H 2.09 0.83 0.07
C 0.11 -0.82 2.92
C -0.53 0.42 -0.59
H -2.21 1.38 0.32
C 0.16 0.09 0.67
S -0.42 0.87 -3.33
C 0.17 0.44 -1.74
H -1.59 -0.69 1.65

Bonds of each atom but hydrogen, with their lengths:
C1: H10 1.10, H17 1.08, C22 1.50, H23 1.09
C2: C11 1.40, H14 1.09, C19 1.38
C4: H8 1.09, H9 1.09, H15 1.09, S25 1.77
O5: S25 1.44
C11: C2 1.40, N13 1.38, C21 1.39
N13: H7 1.01, C11 1.38, H12 1.01
O16: S25 1.43
C18: C21 1.38, C24 1.40, H27 1.08
C19: C2 1.38, H20 1.07, C24 1.41
C21: H6 1.08, C11 1.39, C18 1.38
C22: C1 1.50, C24 1.47, C26 1.35
C24: C18 1.40, C19 1.41, C22 1.47
S25: C4 1.77, O5 1.44, O16 1.43, C26 1.75
C26: H3 1.09, C22 1.35, S25 1.75

Double bonds: O5=S25, O16=S25, C22=C26
Aromatic bonds: C2:C11, C2:C19, C11:C21, C18:C21, C18:C24, C19:C24

C22=C26 E: C24 and S25 on opposite sides

SMILES: C/C(=C\S(C)(=O)=O)c1ccc(N)cc1

Atoms in the order of the SMILES: C1, C22, C26, S25, C4, O16, O5, C24, C19, C2, C11, N13, C21, C18

---

22
C6H10N2O4
C -1.29 0.39 -1.38
C 1.21 -0.55 1.54
H -0.86 -1.04 1.04
N -0.87 -0.19 2.91
H -0.80 -0.68 -3.15
H 1.71 -2.00 -1.25
C 1.74 -0.76 0.15
C -0.67 1.08 0.87
O -0.09 -0.41 3.80
H 1.39 -1.45 2.13
H -0.09 1.89 1.30
N -0.44 1.07 -0.56
H 0.45 1.37 -0.91
O 2.43 0.01 -0.46
O -2.30 -0.15 -0.96
H 0.03 0.89 -3.04
H -1.71 0.80 -3.42
O 1.34 -1.94 -0.36
H -1.73 1.26 1.05
H 1.76 0.28 1.99
C -0.28 -0.25 1.53
C -0.90 0.36 -2.84

Bonds of each atom but hydrogen, with their lengths:
C1: N12 1.36, O15 1.22, C22 1.51
C2: C7 1.50, H10 1.09, H20 1.09, C21 1.52
N4: O9 1.20, C21 1.50
C7: C2 1.50, O14 1.20, O18 1.35
C8: H11 1.09, N12 1.45, H19 1.09, C21 1.54
O9: N4 1.20
N12: C1 1.36, C8 1.45, H13 1.00
O14: C7 1.20
O15: C1 1.22
O18: H6 0.97, C7 1.35
C21: C2 1.52, H3 1.10, N4 1.50, C8 1.54
C22: C1 1.51, H5 1.09, H16 1.09, H17 1.09

Double bonds: C1=O15, N4=O9, C7=O14

C21 [C@@H]: H3, C2, N4 clockwise seen from C8

SMILES: CC(=O)NC[C@@H](CC(=O)O)N=O

Atoms in the order of the SMILES: C22, C1, O15, N12, C8, C21, C2, C7, O14, O18, N4, O9

---

31
C12H13NO5
C 0.09 1.39 -1.16
C 0.53 -2.88 -0.64
H -0.46 -2.94 1.78
C 1.09 1.40 -0.20
H -1.67 -1.69 1.36
H -2.58 1.54 0.96
H 0.70 0.71 3.82
C 0.41 1.30 -2.63
O 1.50 -3.08 0.04
O -0.94 1.57 2.87
H 0.50 -4.22 -2.43
O -0.53 -0.24 -4.24
C -1.24 1.44 -0.72
H -0.15 2.04 -3.20
C 0.50 -3.18 -2.11
H 0.07 -1.29 1.38
H 1.60 1.48 1.88
C -1.55 1.50 0.62
H -2.04 1.43 -1.45
H 1.47 1.49 -2.79
H 0.72 2.48 3.73
C 0.08 1.61 3.86
H 2.13 1.35 -0.51
C -0.66 -2.06 1.18
C -0.53 1.52 1.57
C 0.09 -0.04 -3.24
N 0.52 -2.31 -3.04
O -0.63 -2.40 -0.22
C 0.80 1.47 1.16
O 0.62 -1.03 -2.45
H -0.43 1.66 4.81

Bonds of each atom but hydrogen, with their lengths:
C1: C4 1.39, C8 1.51, C13 1.40
C2: O9 1.20, C15 1.50, O28 1.32
C4: C1 1.39, H23 1.09, C29 1.39
C8: C1 1.51, H14 1.09, H20 1.09, C26 1.51
O9: C2 1.20
O10: C22 1.42, C25 1.36
O12: C26 1.19
C13: C1 1.40, C18 1.38, H19 1.08
C15: C2 1.50, H11 1.09, N27 1.27
C18: H6 1.09, C13 1.38, C25 1.39
C22: H7 1.09, O10 1.42, H21 1.09, H31 1.08
C24: H3 1.08, H5 1.09, H16 1.08, O28 1.44
C25: O10 1.36, C18 1.39, C29 1.39
C26: C8 1.51, O12 1.19, O30 1.37
N27: C15 1.27, O30 1.41
O28: C2 1.32, C24 1.44
C29: C4 1.39, H17 1.08, C25 1.39
O30: C26 1.37, N27 1.41

Double bonds: C2=O9, O12=C26, C15=N27
Aromatic bonds: C1:C4, C1:C13, C4:C29, C13:C18, C18:C25, C25:C29

C15=N27 Z: C2 and O30 on the same side

SMILES: COC(=O)/C=N\OC(=O)Cc1ccc(OC)cc1

Atoms in the order of the SMILES: C24, O28, C2, O9, C15, N27, O30, C26, O12, C8, C1, C4, C29, C25, O10, C22, C18, C13

---

24
C10H13N
H -0.75 3.50 1.38
H 1.00 0.37 -1.47
C 0.30 -0.22 -0.89
H -0.66 -0.39 2.25
C 0.79 -2.69 -1.11
C -1.00 -0.51 1.22
C -0.11 -1.54 -1.46
H 1.48 3.39 0.20
C 0.70 2.73 -0.13
H 0.68 2.53 -1.19
H 0.55 -3.63 -1.60
H 0.80 1.60 1.75
H -1.51 2.61 -0.01
N -3.48 0.34 1.07
C -0.63 2.79 0.57
H 2.40 -3.53 -0.05
H -1.14 -1.79 -1.17
H 2.07 -1.73 0.26
C 0.30 1.62 0.79
C -0.09 0.28 0.29
C -2.39 -0.04 1.15
C 1.80 -2.65 -0.25
H -0.98 -1.57 0.99
H -0.15 -1.45 -2.55

Bonds of each atom but hydrogen, with their lengths:
C3: H2 1.08, C7 1.50, C20 1.34
C5: C7 1.50, H11 1.09, C22 1.33
C6: H4 1.09, C20 1.52, C21 1.47, H23 1.08
C7: C3 1.50, C5 1.50, H17 1.10, H24 1.09
C9: H8 1.07, H10 1.08, C15 1.50, C19 1.50
N14: C21 1.16
C15: H1 1.08, C9 1.50, H13 1.07, C19 1.51
C19: C9 1.50, H12 1.08, C15 1.51, C20 1.48
C20: C3 1.34, C6 1.52, C19 1.48
C21: C6 1.47, N14 1.16
C22: C5 1.33, H16 1.08, H18 1.09

Double bonds: C3=C20, C5=C22
Triple bond: N14#C21

C3=C20 E: C7 and C19 on opposite sides

SMILES: C=CC/C=C(\CC#N)C1CC1

Atoms in the order of the SMILES: C22, C5, C7, C3, C20, C6, C21, N14, C19, C15, C9

---

28
C10H15ClO2
C -0.10 0.26 -0.96
H 1.62 -3.13 1.30
H 1.88 1.00 -0.74
H 0.64 2.02 0.00
C 1.23 0.34 1.21
H -0.54 1.95 -2.29
C 1.79 -1.05 1.04
H -3.21 -0.14 1.45
H -4.09 -1.29 0.40
C 0.96 0.99 -0.15
C -3.46 -0.40 0.43
C -0.33 0.89 -2.29
H 0.29 0.28 1.77
H -0.43 0.70 -4.39
H 0.22 -2.12 1.96
H 3.15 1.30 1.48
C 1.18 -2.16 1.46
H -0.10 -0.86 -3.44
H 2.44 0.66 2.97
C 2.22 1.15 2.02
C -2.22 -0.65 -0.37
C -0.28 0.21 -3.44
H -4.00 0.44 -0.01
H 2.74 -1.12 0.52
Cl 1.59 2.78 2.43
O -1.32 0.34 -0.18
O -2.03 -1.60 -1.09
H 0.15 -0.79 -1.08

Bonds of each atom but hydrogen, with their lengths:
C1: C10 1.52, C12 1.49, O26 1.45, H28 1.09
C5: C7 1.51, C10 1.53, H13 1.10, C20 1.51
C7: C5 1.51, C17 1.33, H24 1.09
C10: C1 1.52, H3 1.09, H4 1.09, C5 1.53
C11: H8 1.08, H9 1.09, C21 1.50, H23 1.09
C12: C1 1.49, H6 1.08, C22 1.34
C17: H2 1.08, C7 1.33, H15 1.08
C20: C5 1.51, H16 1.09, H19 1.09, Cl25 1.79
C21: C11 1.50, O26 1.35, O27 1.21
C22: C12 1.34, H14 1.08, H18 1.09
Cl25: C20 1.79
O26: C1 1.45, C21 1.35
O27: C21 1.21

Double bonds: C7=C17, C12=C22, C21=O27

C5 [C@@H]: H13, C20, C10 clockwise seen from C7
C1 [C@H]: H28, C12, O26 anticlockwise seen from C10

SMILES: C=C[C@@H](CCl)C[C@H](C=C)OC(C)=O

Atoms in the order of the SMILES: C17, C7, C5, C20, Cl25, C10, C1, C12, C22, O26, C21, C11, O27